Reaction enthalpies from bond strengths (computed, isolated molecules, 298.15 K, bond dissociation enthalpies in kcal/mol, from a machine-learned potential, ±0.5 kcal/mol):

CC(=O)OCOCS(C)(=O)=O + S → CC(=O)OS + COCS(C)(=O)=O: ΔH 23.1 kcal/mol
  broken: O-C in CC(=O)OCOCS(C)(=O)=O 91.3, S-H in S 90.9
  formed: O-S in CC(=O)OS 61.0, C-H in COCS(C)(=O)=O 98.1

CC(=O)c1ccnc(C(C)=O)c1 + [H][H] → CC(=O)c1ccnc(C=O)c1 + C: ΔH -5.2 kcal/mol
  broken: C-C in CC(=O)c1ccnc(C(C)=O)c1 89.1, H-H in [H][H] 104.1
  formed: C-H in CC(=O)c1ccnc(C=O)c1 93.7, C-H in C 104.7

C=CN1CC(C(C)=O)CC1=O + Br → C=CN1CC(Br)CC1=O + CC=O: ΔH 10.9 kcal/mol
  broken: C-C in C=CN1CC(C(C)=O)CC1=O 80.3, Br-H in Br 87.2
  formed: C-Br in C=CN1CC(Br)CC1=O 67.5, C-H in CC=O 89.1